Geometry (computed, gas phase, Å, at the energy minimum)

C[Si](C)(C)[C@H](N[C@H]1CCNc2nnoc2CC1)c1c[nH]nn1, C13H23N7OSi:

Rotational constants (GHz): 0.456, 0.144, 0.121

45
C[Si](C)(C)[C@H](N[C@H]1CCNc2nnoc2CC1)c1c[nH]nn1
N -3.567 1.395 4.210
H -2.522 -1.745 3.247
H 4.174 0.424 -3.267
C 3.148 0.079 -3.131
C -1.198 -0.874 1.826
H -4.428 -0.421 2.679
H -2.806 0.992 0.201
H 2.182 2.794 -1.645
O -2.111 2.863 3.555
H 0.869 -0.870 0.624
H -0.610 -1.796 1.833
C -2.600 -1.263 2.266
H 2.281 2.344 0.060
H 3.310 -0.466 0.842
C 2.714 2.168 -0.925
H -0.312 2.034 1.604
C -2.197 1.950 2.579
N 0.421 -3.620 -2.033
C -1.372 2.123 1.356
H -0.324 -3.719 -3.914
H -1.396 1.523 -0.693
N 0.722 -2.617 -1.257
N -3.538 -0.131 2.302
C -0.036 -1.749 -3.145
H 2.521 0.618 -3.843
N 0.381 -0.103 0.177
H -0.740 -0.215 2.566
C -1.057 -0.253 0.439
Si 2.582 0.363 -1.373
H 3.115 -0.980 -3.389
C -1.726 1.114 0.263
C -3.101 1.011 2.972
C 0.454 -1.442 -1.900
H 3.364 -1.756 -0.364
H -1.525 3.141 0.994
N -0.032 -3.101 -3.178
H 4.632 -0.526 -0.319
H 0.188 0.653 -1.765
C 0.748 -0.129 -1.242
H -1.512 -0.945 -0.285
N -3.027 2.473 4.570
H 3.754 2.497 -0.904
H -0.373 -1.147 -3.969
C 3.562 -0.697 -0.193
H -3.012 -1.993 1.569

C[Si](C)(C)[C@H](NS(=O)(=O)c1ncno1)S[C@H]1CC[C@H]1N, C10H20N4O3S2Si:

Rotational constants (GHz): 0.338, 0.255, 0.188

40
C[Si](C)(C)[C@H](NS(=O)(=O)c1ncno1)S[C@H]1CC[C@H]1N
H -3.354 -0.547 -3.341
H 3.382 1.174 1.832
S -1.307 0.754 0.264
N 1.270 0.010 -0.224
C 0.347 0.359 0.880
S 2.202 -1.286 -0.137
O 0.497 -3.158 0.759
C -2.842 -0.153 -2.466
N 0.703 -3.227 -1.443
H 2.557 0.608 3.276
H 0.266 -0.495 1.559
H -2.894 0.936 -2.478
H -0.402 1.502 3.824
C -1.729 -0.717 -0.690
H 1.878 2.958 -0.222
O 2.698 -1.418 1.187
H 0.900 0.167 -1.179
O 3.031 -1.311 -1.287
N -0.269 0.204 -2.615
C -3.227 -0.710 -1.079
C -0.201 -4.149 -0.977
H -1.370 -1.594 -0.154
C -0.231 2.337 3.144
N -0.375 -4.158 0.315
H -3.616 -1.724 -1.131
H 3.032 2.306 3.144
H -0.738 -4.831 -1.614
C -1.394 -0.620 -2.212
C 1.085 -2.670 -0.337
C 2.648 1.448 2.588
H -0.537 1.179 -2.656
H 0.079 -0.066 -3.524
C 1.204 3.260 0.581
H 0.136 3.178 3.735
H 1.625 4.148 1.055
H 0.246 3.536 0.138
H -1.191 2.620 2.713
H -3.886 -0.106 -0.461
H -1.232 -1.628 -2.594
Si 1.011 1.887 1.827

C[Si](C)(C)[C@H](NS(=O)(=O)c1ncno1)S[C@@H]1CC[C@@H]1N, C10H20N4O3S2Si:

Rotational constants (GHz): 0.339, 0.266, 0.194

40
C[Si](C)(C)[C@H](NS(=O)(=O)c1ncno1)S[C@@H]1CC[C@@H]1N
C 1.163 -0.366 0.258
H -1.869 1.582 -2.154
H -2.937 -1.376 1.767
H -4.395 0.167 -0.295
H 1.937 -0.238 3.403
H -3.206 -1.099 -0.681
H -2.546 1.812 -0.045
C 3.636 1.159 0.977
O 1.538 -0.365 -3.540
Si 1.808 1.083 1.322
N 1.222 0.050 -1.148
H 1.930 1.491 3.748
C 1.015 2.686 0.781
H 0.398 0.602 -1.431
H -1.573 -0.018 -2.059
H 4.095 2.003 1.495
N -1.494 0.860 -1.554
H -1.112 0.931 1.662
C -1.545 0.210 0.973
H 4.139 0.249 1.305
H 3.821 1.276 -0.091
H 1.899 -1.164 0.390
C 1.488 0.715 3.120
C -1.434 -3.285 -2.326
N -0.870 -2.092 -2.702
S -0.398 -1.161 0.746
H -3.456 0.298 2.041
S 1.644 -1.012 -2.281
H -0.049 2.744 1.011
O 0.568 -3.397 -1.649
C 0.338 -2.237 -2.255
C -2.931 -0.368 1.359
C -2.222 0.802 -0.302
N -0.638 -4.102 -1.698
H 0.425 0.658 3.351
H 1.136 2.831 -0.293
C -3.385 -0.191 -0.105
H 1.509 3.520 1.283
O 2.808 -1.705 -1.856
H -2.457 -3.551 -2.528

C[Si](C)(C)[C@H](Nc1ccnc(S(N)(=O)=O)n1)c1nc2c(s1)CCC2, C14H21N5O2S2Si:

Rotational constants (GHz): 0.399, 0.097, 0.092

45
C[Si](C)(C)[C@H](Nc1ccnc(S(N)(=O)=O)n1)c1nc2c(s1)CCC2
O 0.464 5.115 -1.305
H 1.792 6.349 1.499
H -2.572 -4.498 0.894
H -2.110 -5.782 -1.029
H -1.858 -4.813 -3.160
N 1.307 6.400 0.614
C 2.551 -0.250 -1.970
H 2.463 0.773 -2.341
C 1.954 -2.131 0.398
C -2.483 -4.230 -2.484
H -0.151 0.859 -1.087
C -2.883 -5.039 -1.220
C -0.865 3.553 2.872
C 0.285 3.890 0.984
H -3.927 -3.662 0.144
H -1.573 1.558 3.196
H 2.995 -2.412 0.568
C -0.029 0.060 -0.352
H -1.125 -0.144 1.433
S -0.839 -1.735 -2.386
H 2.778 1.792 0.508
C -0.823 -1.139 -0.750
H 1.521 -2.845 -0.304
S 1.231 4.949 -0.117
H 3.753 0.422 1.058
H 2.050 -0.916 -2.673
H 1.420 -2.231 1.344
C -2.024 -2.955 -0.529
H 0.390 6.813 0.719
C -0.467 1.790 1.329
H -3.824 -5.567 -1.354
O 2.555 4.422 -0.144
C 2.732 0.780 0.907
Si 1.851 -0.382 -0.248
C -1.034 2.235 2.549
N 0.191 2.647 0.537
N -0.185 4.428 2.091
H -3.359 -3.900 -3.047
C -2.920 -4.046 -0.033
C -1.782 -3.067 -1.858
H 3.611 -0.510 -1.966
N -1.484 -1.867 0.110
N -0.552 0.515 0.929
H 2.249 0.818 1.885
H -1.274 3.955 3.789

C[Si](C)(C)[C@H](O)[C@H]1CC[C@H]2CC[C@]21B(O)O, C11H23BO3Si:

Rotational constants (GHz): 0.675, 0.369, 0.317

39
C[Si](C)(C)[C@H](O)[C@H]1CC[C@H]2CC[C@]21B(O)O
H -1.613 1.660 -4.066
H 2.623 0.856 2.535
H 0.084 1.746 1.113
H 2.107 -2.065 -0.895
H 0.559 -1.377 -2.128
C -0.847 -0.858 1.382
H -1.088 3.040 -0.734
H 1.176 1.511 3.296
Si -0.919 0.828 -1.840
C 1.121 1.406 1.098
H -2.978 -0.412 -2.337
H -1.596 -1.440 -2.632
C -0.531 -0.634 2.875
H -0.970 0.252 3.332
C -0.658 1.464 -3.576
H 2.350 -0.037 0.152
H -2.075 1.868 0.141
H -0.780 -1.491 3.502
H 1.615 -1.190 3.139
C -1.750 2.181 -0.851
H -2.163 -1.181 -0.980
C -2.001 -0.698 -1.941
H -1.447 -1.739 1.156
H -1.323 0.001 0.915
O 1.967 -2.800 -0.285
H -0.110 0.740 -4.179
H -2.634 2.521 -1.395
C 0.835 0.372 -1.239
B 1.163 -2.454 0.750
C 0.974 -0.534 2.552
O 0.798 -3.493 1.565
O 1.282 -0.748 -2.053
H 1.441 1.210 -1.602
C 1.534 0.887 2.476
H 1.734 2.241 0.757
C 1.271 0.166 0.210
C 0.680 -0.975 1.054
H -0.089 2.395 -3.574
H 0.260 -3.220 2.307

C[Si](C)(C)[C@H](O)[C@H]1CN[C@@H]2NCC[C@H]2C1, C11H24N2OSi:

Rotational constants (GHz): 1.057, 0.281, 0.243

39
C[Si](C)(C)[C@H](O)[C@H]1CN[C@@H]2NCC[C@H]2C1
C 0.465 3.171 -0.391
H -0.788 0.873 1.041
C 2.125 -2.149 1.513
H -0.365 3.556 0.203
H 2.051 -4.145 2.408
C -1.313 0.733 -1.021
H 1.010 4.023 -0.799
H -2.833 -0.451 0.941
N -1.517 -1.730 1.932
H 2.259 -2.700 0.580
Si -0.175 2.071 -1.756
H -0.608 3.793 -3.475
C 0.545 -0.546 0.140
C 0.877 -1.282 1.421
N 0.327 -2.966 2.898
H 2.322 -2.859 3.579
C 1.226 1.331 -2.753
H -1.451 -0.075 -1.757
H 3.037 -1.587 1.702
H -1.997 3.654 -2.407
H 0.844 0.615 -3.484
H 1.962 0.817 -2.137
C -1.231 3.080 -2.931
H -1.482 -1.136 2.754
H -2.928 1.742 -1.529
H -1.722 2.449 -3.674
H 1.295 0.217 -0.075
H 1.137 2.636 0.280
H 1.744 2.117 -3.306
H 0.551 -1.249 -0.702
C -0.207 -2.299 1.729
C 1.782 -3.119 2.670
O -2.600 1.327 -0.729
H -0.128 -3.852 3.065
H 0.876 -0.570 2.254
C -0.847 0.087 0.278
H -2.057 -1.657 -0.070
C -1.887 -0.950 0.750
H -0.297 -2.969 0.856